Electron affinities of radicals (calculated, gas phase, 298.15 K, ±2 kJ/mol)

radical: anion | electron affinity (kJ/mol)
- CC(C)(C)C1CC[C](C#N)CC1: CC(C)(C)C1CC[C-](C#N)CC1 | 125.9
- CC(=O)OC1CC[C](S(C)=O)CC1: CC(=O)OC1CC[C-](S(C)=O)CC1 | 147.9
- [CH2]C(=O)OC1CCCCC1: [CH2-]C(=O)OC1CCCCC1 | 169.8
- [CH2]S(=O)C1CCC(OC(C)=O)CC1: [CH2-]S(=O)C1CCC(OC(C)=O)CC1 | 180.5
- [CH2]C(=O)OC1CCC(S)CC1: [CH2-]C(=O)OC1CCC(S)CC1 | 187.2
- [CH2]C(=O)OC1CCC(S(C)=O)CC1: [CH2-]C(=O)OC1CCC(S(C)=O)CC1 | 199.5
- CC(=O)OC1CCC([S])CC1: CC(=O)OC1CCC([S-])CC1 | 221.8